# Computed geometry and vibrations (isolated molecules, Å, at the energy minimum)

## NC(=O)/C(C[SiH3])=N/O, C3H8N2O2Si

Harmonic vibrations (cm^-1): 40, 58, 94, 124, 229, 239, 257, 329, 404, 427, 485, 519, 532, 605, 615, 635, 735, 798, 823, 888, 937, 962, 972, 1002, 1096, 1121, 1189, 1246, 1374, 1429, 1448, 1608, 1685, 1763, 2258, 2266, 2270, 3073, 3141, 3610, 3754, 3838
Zero-point energy: 304.3 kJ/mol
Entropy at 298.15 K (vibrations below 60 cm^-1 counted as 60): 411.8 J/(mol K)
Rotational constants (GHz): 2.054, 1.373, 0.919

16
NC(=O)/C(C[SiH3])=N/O
O -1.545 -0.956 -1.529
C 0.031 1.159 -0.509
N -0.227 -2.590 -0.673
H 0.935 1.759 -0.589
H -1.315 3.217 0.706
H -0.825 -3.310 -1.030
H -0.225 1.668 2.193
H 0.602 -2.809 -0.152
N 1.407 -0.734 0.275
O 2.209 0.289 0.780
H 2.928 -0.194 1.195
H -2.236 1.016 1.050
H -0.572 1.264 -1.410
Si -0.991 1.797 0.940
C 0.382 -0.272 -0.339
C -0.558 -1.304 -0.908

## NC(=O)/C(C[SiH3])=N\O, C3H8N2O2Si

Harmonic vibrations (cm^-1): 43, 69, 136, 208, 290, 308, 316, 341, 398, 408, 447, 522, 563, 600, 641, 694, 744, 755, 799, 843, 944, 960, 974, 988, 1121, 1147, 1205, 1230, 1384, 1425, 1451, 1617, 1677, 1739, 2223, 2261, 2289, 3052, 3126, 3589, 3734, 3849
Zero-point energy: 305.7 kJ/mol
Entropy at 298.15 K (vibrations below 60 cm^-1 counted as 60): 398.1 J/(mol K)
Rotational constants (GHz): 2.639, 1.239, 0.915

16
NC(=O)/C(C[SiH3])=N\O
N 1.363 1.153 0.365
H -0.603 1.655 2.175
C 0.375 -0.067 -1.401
H 2.125 2.080 1.783
O -1.753 -0.531 0.225
C 0.309 0.550 -0.043
O 1.263 1.676 1.667
H 1.146 -2.527 -2.286
Si 0.129 -1.946 -1.379
N -1.300 1.069 1.754
H 0.379 -2.478 -0.027
H -2.161 0.862 2.228
H -1.195 -2.348 -1.872
H -0.415 0.354 -2.025
H 1.337 0.181 -1.845
C -0.999 0.317 0.680

## NC(=O)/C(Cc1ccc(Cl)cc1)=N/O, C9H9ClN2O2

Harmonic vibrations (cm^-1): 23, 43, 58, 72, 132, 185, 238, 245, 253, 306, 323, 363, 400, 417, 426, 440, 490, 511, 560, 611, 630, 643, 678, 730, 765, 813, 830, 847, 874, 938, 970, 992, 1005, 1038, 1099, 1117, 1119, 1153, 1198, 1224, 1241, 1312, 1338, 1340, 1379, 1436, 1446, 1478, 1530, 1608, 1622, 1644, 1692, 1759, 3084, 3143, 3190, 3193, 3211, 3213, 3609, 3752, 3834
Zero-point energy: 453.4 kJ/mol
Entropy at 298.15 K (vibrations below 60 cm^-1 counted as 60): 482.8 J/(mol K)
Rotational constants (GHz): 1.189, 0.304, 0.267

23
NC(=O)/C(Cc1ccc(Cl)cc1)=N/O
H 3.954 -1.008 1.622
H -1.939 1.598 0.066
H 3.264 0.561 1.960
C -0.910 -0.263 -0.207
Cl -1.842 0.272 -4.590
C -0.769 -1.049 -2.491
N 3.158 -0.407 1.722
C -0.487 -1.209 -1.140
H 0.376 2.922 2.270
H -1.308 0.104 1.869
C 0.788 0.059 1.575
H -2.457 1.889 -2.342
C -1.905 1.027 -1.998
N 1.100 1.251 1.920
C -1.615 0.855 -0.649
H 0.073 -2.071 -0.803
O 1.732 -2.063 1.122
C 1.937 -0.907 1.450
C -1.479 0.070 -2.907
H -0.624 -1.497 1.517
H -0.448 -1.782 -3.216
O -0.010 2.088 1.989
C -0.589 -0.441 1.261

## NC(=O)/C(Cc1ccc(Cl)cc1)=N\O, C9H9ClN2O2

Harmonic vibrations (cm^-1): 26, 32, 44, 69, 126, 201, 271, 291, 306, 316, 339, 382, 389, 414, 418, 434, 458, 508, 549, 624, 642, 652, 673, 721, 740, 804, 826, 843, 870, 915, 967, 985, 992, 1037, 1115, 1119, 1126, 1167, 1198, 1226, 1233, 1311, 1329, 1343, 1387, 1418, 1440, 1473, 1530, 1619, 1623, 1645, 1685, 1748, 3080, 3138, 3177, 3197, 3211, 3214, 3590, 3733, 3847
Zero-point energy: 453.3 kJ/mol
Entropy at 298.15 K (vibrations below 60 cm^-1 counted as 60): 479.3 J/(mol K)
Rotational constants (GHz): 1.269, 0.289, 0.272

23
NC(=O)/C(Cc1ccc(Cl)cc1)=N\O
H 2.222 0.969 -0.160
C 0.982 -2.676 -0.450
C 1.875 -0.053 -0.239
O -2.440 -0.406 0.996
C 2.493 -0.917 -1.135
Cl 2.801 -3.312 -2.343
H -3.718 0.633 -0.852
H -0.359 -0.059 2.300
O -1.484 3.309 -0.105
N -0.531 2.552 0.594
H 0.887 1.153 1.947
H -1.065 4.172 -0.140
C 0.148 0.486 1.507
C -2.141 0.613 0.396
N -2.860 1.105 -0.632
H 3.317 -0.587 -1.750
H -0.460 -2.133 1.042
C -0.864 1.331 0.784
H 0.642 -3.696 -0.542
C 0.816 -0.483 0.560
H -2.673 2.023 -0.989
C 2.037 -2.225 -1.230
C 0.375 -1.799 0.442

## NC(=O)/C(Cc1ccc(F)cc1)=N/O, C9H9FN2O2

Harmonic vibrations (cm^-1): 23, 45, 61, 78, 152, 203, 240, 246, 258, 352, 373, 388, 423, 429, 441, 465, 499, 521, 575, 628, 630, 645, 718, 748, 795, 818, 834, 853, 875, 937, 964, 987, 1004, 1037, 1098, 1110, 1151, 1179, 1224, 1242, 1263, 1320, 1337, 1340, 1380, 1439, 1453, 1478, 1551, 1608, 1644, 1657, 1693, 1758, 3085, 3144, 3192, 3194, 3215, 3216, 3608, 3752, 3833
Zero-point energy: 457.0 kJ/mol
Entropy at 298.15 K (vibrations below 60 cm^-1 counted as 60): 472.5 J/(mol K)
Rotational constants (GHz): 1.215, 0.402, 0.338

23
NC(=O)/C(Cc1ccc(F)cc1)=N/O
C 0.291 0.928 0.132
C 1.189 0.175 -0.825
H 0.792 -4.271 0.252
H -1.080 -0.905 -3.464
F -2.187 2.924 2.731
N -0.141 -1.556 -2.003
H -2.306 3.136 0.164
C 0.425 0.754 1.509
C 0.665 -1.207 -1.074
H 2.184 0.077 -0.397
O 1.899 -2.075 0.749
C -1.377 2.269 1.881
H 1.254 0.704 -1.773
H -0.316 1.305 3.464
C -1.539 2.465 0.522
N 0.517 -3.507 -0.335
C -0.410 1.426 2.395
H 1.185 0.083 1.886
C 1.090 -2.303 -0.133
H -0.121 -3.638 -1.097
H -0.811 1.918 -1.417
C -0.698 1.784 -0.350
O -0.506 -0.487 -2.817

## NC(=O)/C(Cc1cccs1)=N/O, C7H8N2O2S

Harmonic vibrations (cm^-1): 28, 38, 54, 84, 199, 208, 234, 244, 292, 371, 393, 435, 483, 498, 528, 572, 593, 626, 647, 701, 710, 756, 780, 819, 862, 871, 919, 936, 1002, 1057, 1092, 1101, 1129, 1197, 1242, 1296, 1334, 1377, 1396, 1442, 1471, 1477, 1576, 1609, 1693, 1761, 3088, 3147, 3213, 3226, 3254, 3608, 3752, 3835
Zero-point energy: 390.3 kJ/mol
Entropy at 298.15 K (vibrations below 60 cm^-1 counted as 60): 452.6 J/(mol K)
Rotational constants (GHz): 1.304, 0.612, 0.470

20
NC(=O)/C(Cc1cccs1)=N/O
N 0.136 -3.169 -0.451
H 1.238 2.913 -2.479
C -0.080 1.549 -1.335
H -0.656 1.100 -2.131
C 0.946 2.516 -1.520
O -1.175 -1.691 -1.564
C -0.570 -1.137 0.654
C -0.569 -2.025 -0.562
H 0.474 -1.166 3.438
H 0.586 -3.399 0.415
C 1.524 2.893 -0.341
H -1.603 0.512 1.505
H 0.137 -3.807 -1.223
N 0.026 -1.595 1.688
H 2.314 3.607 -0.186
S 0.829 2.074 0.992
H -2.059 0.105 -0.162
C -0.265 1.215 -0.022
C -1.228 0.204 0.532
O -0.007 -0.698 2.752